# Computed tautomeric equilibria (gas phase, 298.15 K, ±0.4 kcal/mol)

tautomer A: tautomer B; ΔH (A to B) (kcal/mol); ΔG (A to B) (kcal/mol)
CC(=O)OCC(N)C=N: CC(=O)OCC(=N)CN; -0.6; -1.2
C=C(O)OCC(N)=CN: CC(=O)OCC(=N)CN; -24.2; -24.9
C=C(O)OC=C(N)CN: CC(=O)OCC(=N)CN; -29.0; -29.9
CC(=O)OCC(N)=CN: CC(=O)OCC(=N)CN; 2.5; 1.8
CC(C=CO)CS: CC(CS)CC=O; -6.8; -7.3
OC1=NC(O)C(O)=N1: O=C1NC(=O)C(O)N1; -29.7; -30.2
Oc1nc(O)c(O)[nH]1: O=C1NC(=O)C(O)N1; -31.1; -29.9
O=C1NC(O)=NC1O: O=C1NC(=O)C(O)N1; -17.8; -18.1
O=C1N=C(O)C(O)N1: O=C1NC(=O)C(O)N1; -15.8; -16.3
CN(CCN)C(O)=CO: CN(CCN)C(=O)CO; -26.2; -26.9
CN(CCN)C(O)C=O: CN(CCN)C(=O)CO; -18.5; -18.3
C[Si](C)(C)C=CO: C[Si](C)(C)CC=O; -8.5; -8.7
C=C(O)C=C1CCC1: CC(=O)CC1=CCC1; -7.2; -8.3
C=C(O)CC1=CCC1: CC(=O)CC1=CCC1; -11.3; -12.2
CC(O)=CC1=CCC1: CC(=O)CC1=CCC1; -4.8; -5.8
CC(=O)C=C1CCC1: CC(=O)CC1=CCC1; 4.4; 4.1
N=C(O)C=CCBr: NC(=O)C=CCBr; -10.7; -11.3
CC#C[SiH2]C=CO: CC#C[SiH2]CC=O; -5.8; -6.6
N=C(O)c1cocc1F: NC(=O)c1cocc1F; -11.9; -12.4
C=CC(=CO)SC: C=CC(C=O)SC; -1.5; -2.0
CCCOC(O)C=N: CCCOC(=O)CN; -21.9; -22.7
CCCOC(O)=CN: CCCOC(=O)CN; -24.3; -24.8
NC(F)C(O)=NCBr: NC(F)C(=O)NCBr; -13.2; -13.5
NC(F)=C(O)NCBr: NC(F)C(=O)NCBr; -23.0; -23.3
N=C(F)C(O)NCBr: NC(F)C(=O)NCBr; -17.4; -17.9